Proton affinities, calculated (gas phase, 298.15 K, ±2 kJ/mol):

**Cc1ccc(Cl)nc1**

ion formed: atom; proton affinity (kJ/mol)
- Cc1ccc(Cl)[nH+]c1: N; 916

**COCC(=O)N(C)COC**

- COCC(=[OH+])N(C)COC: O; 929

**C=CCCCOS(C)(=O)=O**

- C=CCCCOS(C)(=O)=[OH+]: O; 828
- C=CCCC[OH+]S(C)(=O)=O: O; 785

**C=CCC1C=CCOO1**

- C=CCC1C=CCO[OH+]1: O; 806
- C=CCC1C=CC[OH+]O1: O; 802

**C#CCC=COC**

- C#CCC=C[OH+]C: O; 815

**NC(=S)CCF**

- NC(=[SH+])CCF: S; 881

**O=C(NC[N+](=O)[O-])OCS**

- O=[N+]([O-])CNC(=[OH+])OCS: O; 817
- O=C(NC[N+](=O)[O-])OC[SH2+]: S; 780

**O=C(CO[N+](=O)[O-])C[N+](=O)[O-]**

- O=[N+]([O-])CC(=[OH+])CO[N+](=O)[O-]: O; 761